Molecules in contact, calculated (gas phase, best geometry found, against the relaxed molecules far apart, ±0.1 kcal/mol)

pair	energy gained on contact (kcal/mol)	closest contact
CC(=O)O with S=C=S	2.3	H···S 3.03 Å

11
CC(=O)O and S=C=S, energy gained on contact 2.3 kcal/mol
C 0.668 0.256 -1.625
C -0.310 -0.395 -0.697
O -0.271 -1.534 -0.312
O -1.283 0.463 -0.322
H 1.458 -0.445 -1.866
H 0.153 0.569 -2.531
H 1.080 1.146 -1.153
H -1.852 -0.023 0.289
S -1.200 -0.710 3.168
C 0.119 -0.011 2.741
S 1.438 0.684 2.308